Tautomers (computed, gas phase, 298.15 K, ±1.4 kJ/mol)

tautomer A: tautomer B, ΔH (A to B) (kJ/mol), ΔG (A to B) (kJ/mol)
NC(=O)C1C=C1: N=C(O)C1C=C1, 47, 49
NC(=O)C1C=C1: NC(O)=C1C=C1, 156, 156
NC1=CC1: N=C1CC1, -56, -54
NC1=CC1c1ccco1: NC1=C(c2ccco2)C1, -12, -13
NC1=CC1c1ccco1: N=C1CC1c1ccco1, -47, -46
O=C(O)CC1=CC1: OC(O)=CC1=CC1, 64, 67
O=CC1C=C1C(=O)O: O=C(O)C1=CC1=CO, 75, 74
O=CC1C=C1C(=O)O: O=CC1=CC1=C(O)O, 149, 144
O=CC1C=C1C(=O)O: O=CC1=CC1C(=O)O, -7, -8
O=[N+]([O-])C1C=C1: [O-][N+](O)=c1cc1, 131, 129
O=[N+]([O-])C1C=C1CCO: [O-][N+](O)=c1cc1CCO, 111, 110
OC1=CC1C1CC1: O=C1CC1C1CC1, -93, -92
OC1=CC1C1CC1: OC1=C(C2CC2)C1, -8, -10